Proton affinities, calculated (isolated molecules, 298.15 K, from a machine-learned potential, ±2 kJ/mol)

COS(=O)(=O)OCOC(F)(F)F

ion formed                  atom  proton affinity (kJ/mol)
COS(=O)(=[OH+])OCOC(F)(F)F  O     759
C[OH+]S(=O)(=O)OCOC(F)(F)F  O     702
COS(=O)(=O)[OH+]COC(F)(F)F  O     695

CC(C)c1ccc(F)nn1

ion formed            atom  proton affinity (kJ/mol)
CC(C)c1ccc(F)n[nH+]1  N     920
CC(C)c1ccc(F)[nH+]n1  N     900

CCCNS(=O)(=O)COC(C)=O

ion formed                 atom  proton affinity (kJ/mol)
CCCNS(=O)(=O)COC(C)=[OH+]  O     841
CCCNS(=O)(=[OH+])COC(C)=O  O     839

CC(C)c1cscc1C=O

ion formed           atom  proton affinity (kJ/mol)
CC(C)c1cscc1C=[OH+]  O     855